## Tautomeric equilibria (calculated, gas phase, 298.15 K, ±0.7 kcal/mol)

tautomer A,tautomer B,ΔH (A to B) (kcal/mol),ΔG (A to B) (kcal/mol),B at equilibrium (%)
N=C1C=CC(C(O)=CC(=O)OC(F)(F)F)=CC1,Nc1ccc(C(=O)CC(=O)OC(F)(F)F)cc1,-26.7,-26.8,>99
N=C1C=CC(C(O)=CC(=O)OC(F)(F)F)C=C1,Nc1ccc(C(=O)CC(=O)OC(F)(F)F)cc1,-27.5,-28.0,>99
N=C1C=CC(C(=O)CC(=O)OC(F)(F)F)C=C1,Nc1ccc(C(=O)CC(=O)OC(F)(F)F)cc1,-30.4,-30.2,>99
N=C1C=CC(C(=O)C=C(O)OC(F)(F)F)=CC1,Nc1ccc(C(=O)CC(=O)OC(F)(F)F)cc1,-34.0,-34.2,>99
OC(=CC(O)=C(F)F)c1ccc(C(F)(F)F)cc1,O=C(CC(=O)C(F)F)c1ccc(C(F)(F)F)cc1,-17.9,-18.0,>99
O=C(C=C(O)C(F)F)c1ccc(C(F)(F)F)cc1,O=C(CC(=O)C(F)F)c1ccc(C(F)(F)F)cc1,4.2,3.4,<1
O=C(CC(O)=C(F)F)c1ccc(C(F)(F)F)cc1,O=C(CC(=O)C(F)F)c1ccc(C(F)(F)F)cc1,-13.2,-13.6,>99
O=C(C=C(O)c1ccc(C(F)(F)F)cc1)C(F)F,O=C(CC(=O)C(F)F)c1ccc(C(F)(F)F)cc1,4.3,3.8,<1
O=C(C=C(O)B(O)O)C1CCC1,O=C(CC(=O)C1CCC1)B(O)O,6.0,5.7,<1
OB(O)C(O)=CC(O)=C1CCC1,O=C(CC(=O)C1CCC1)B(O)O,-9.2,-8.4,>99
O=C(C=C(O)C1CCC1)B(O)O,O=C(CC(=O)C1CCC1)B(O)O,3.9,3.5,<1
O=C(CC(O)=C1CCC1)B(O)O,O=C(CC(=O)C1CCC1)B(O)O,-11.5,-11.1,>99
O=C(C=C(O)[N+](=O)[O-])[N+](=O)[O-],O=C(CC(=O)[N+](=O)[O-])[N+](=O)[O-],-4.4,-4.3,>99
O=C(C=C(O)[N+](=O)[O-])c1ccc(F)cc1,O=C(CC(=O)[N+](=O)[O-])c1ccc(F)cc1,-1.0,-1.8,96
O=C(C=C(O)c1ccc(F)cc1)[N+](=O)[O-],O=C(CC(=O)[N+](=O)[O-])c1ccc(F)cc1,3.2,2.5,1
O=C(C=C(O)B(O)O)c1ccc(C(F)(F)F)cc1,O=C(CC(=O)c1ccc(C(F)(F)F)cc1)B(O)O,7.0,6.9,<1
O=C(C=C(O)c1ccc(C(F)(F)F)cc1)B(O)O,O=C(CC(=O)c1ccc(C(F)(F)F)cc1)B(O)O,4.8,4.6,<1
O=C(C=C(O)c1ccccc1)c1ccccc1,O=C(CC(=O)c1ccccc1)c1ccccc1,2.7,2.8,<1
O=C(C=C(O)c1ccc(Cl)cc1)c1ccco1,O=C(CC(=O)c1ccco1)c1ccc(Cl)cc1,3.9,3.6,<1
O=C(C=C(O)c1ccco1)c1ccc(Cl)cc1,O=C(CC(=O)c1ccco1)c1ccc(Cl)cc1,3.8,3.5,<1
O=C(C=C(O)B(O)O)c1cccs1,O=C(CC(=O)c1cccs1)B(O)O,6.4,6.3,<1
O=C(C=C(O)c1cccs1)B(O)O,O=C(CC(=O)c1cccs1)B(O)O,3.3,3.0,<1
O=C(C=C(O)Oc1ccccc1)c1ccncc1,O=C(CC(=O)c1ccncc1)Oc1ccccc1,-4.6,-5.5,>99
O=C(C=C(O)c1ccncc1)Oc1ccccc1,O=C(CC(=O)c1ccncc1)Oc1ccccc1,2.7,2.0,4
O=C(C=C(O)c1ccncc1)c1ccccc1,O=C(CC(=O)c1ccncc1)c1ccccc1,3.4,3.1,<1
O=C(C=C(O)c1ccccc1)c1ccncc1,O=C(CC(=O)c1ccncc1)c1ccccc1,3.2,2.9,<1
OCCC(O)=CC(O)=C(F)F,O=C(CCO)CC(=O)C(F)F,-19.2,-19.9,>99
O=C(C=C(O)C(F)F)CCO,O=C(CCO)CC(=O)C(F)F,2.2,2.0,3
O=C(CCO)CC(O)=C(F)F,O=C(CCO)CC(=O)C(F)F,-13.1,-13.6,>99
OCC=C(O)C=C(O)C(F)F,O=C(CCO)CC(=O)C(F)F,-9.5,-10.0,>99